## Enthalpies of isomers of C15H26N2O2 (calculated, isolated molecules, 298.15 K, machine-learned potential, ±1.2 kJ/mol)

isomer: enthalpy above the lowest of these (kJ/mol)
- CC(=O)N[C@@H]1CCCCCC[C@H]1C(=O)NC1CCC1: 2
- CC(=O)N[C@@H]1CCCCCC[C@@H]1C(=O)NC1CCC1: 0